Bond lengths and angles (computed, gas phase, atoms numbered as in the SMILES, hydrogens last):

CC(C)(C)[C@@H]1CC[C@H](N)[C@@H]([N+](=O)[O-])C1:

bond: length (Å)
- C1-C2: 1.531
- C2-C3: 1.528
- C2-C4: 1.530
- C2-C5: 1.549
- C5-C6: 1.531
- C6-C7: 1.526
- C7-C8: 1.525
- C8-N9: 1.467
- C8-C10: 1.527
- C10-N11: 1.514
- N11=O12: 1.222
- N11-O13: 1.221
- C10-C14: 1.523
- C14-C5: 1.530

angle: value (degrees)
- C1-C2-C3: 109.0
- C1-C2-C4: 107.7
- C1-C2-C5: 109.6
- C3-C2-C4: 108.9
- C3-C2-C5: 112.1
- C4-C2-C5: 109.5
- C2-C5-C6: 114.5
- C2-C5-C14: 113.1
- C6-C5-C14: 108.0
- C5-C6-C7: 110.9
- C6-C7-C8: 113.3
- C7-C8-N9: 109.5
- C7-C8-C10: 111.7
- N9-C8-C10: 105.8

C=C/C=C/C(=O)C(=O)O:

bond: length (Å)
- C1=C2: 1.340
- C2-C3: 1.445
- C3=C4: 1.346
- C4-C5: 1.459
- C5=O6: 1.220
- C5-C7: 1.537
- C7=O8: 1.199
- C7-O9: 1.330

angle: value (degrees)
- C1-C2-C3: 122.3
- C2-C3-C4: 123.9
- C3-C4-C5: 120.3
- C4-C5-O6: 125.7
- C4-C5-C7: 116.9
- O6-C5-C7: 117.4
- C5-C7-O8: 123.3
- C5-C7-O9: 112.5
- O8-C7-O9: 124.3

C=C/C=C\C(=O)C(=O)O:

bond: length (Å)
- C1=C2: 1.341
- C2-C3: 1.448
- C3=C4: 1.351
- C4-C5: 1.457
- C5=O6: 1.221
- C5-C7: 1.541
- C7=O8: 1.199
- C7-O9: 1.330

angle: value (degrees)
- C1-C2-C3: 120.6
- C2-C3-C4: 127.7
- C3-C4-C5: 125.2
- C4-C5-O6: 127.3
- C4-C5-C7: 115.9
- O6-C5-C7: 116.8
- C5-C7-O8: 123.6
- C5-C7-O9: 112.3
- O8-C7-O9: 124.2

O=C[C@@H]1CC[C@@](O)(B(O)O)OC1:

bond: length (Å)
- O1=C2: 1.207
- C2-C3: 1.505
- C3-C4: 1.520
- C4-C5: 1.526
- C5-C6: 1.532
- C6-O7: 1.417
- C6-B8: 1.602
- B8-O9: 1.353
- B8-O10: 1.352
- C6-O11: 1.427
- O11-C12: 1.416
- C12-C3: 1.529

angle: value (degrees)
- O1-C2-C3: 124.2
- C2-C3-C4: 113.3
- C2-C3-C12: 109.1
- C4-C3-C12: 109.5
- C3-C4-C5: 109.4
- C4-C5-C6: 111.8
- C5-C6-O7: 110.7
- C5-C6-B8: 111.8
- C5-C6-O11: 109.5
- O7-C6-B8: 107.4
- O7-C6-O11: 111.5
- B8-C6-O11: 105.9
- C6-B8-O9: 120.5
- C6-B8-O10: 120.2

C=C(CO/C=C/C=O)NC(C)=O:

bond: length (Å)
- C1=C2: 1.336
- C2-C3: 1.496
- C3-O4: 1.433
- O4-C5: 1.339
- C5=C6: 1.343
- C6-C7: 1.458
- C7=O8: 1.212
- C2-N9: 1.400
- N9-C10: 1.374
- C10-C11: 1.510
- C10=O12: 1.213

angle: value (degrees)
- C1-C2-C3: 121.0
- C1-C2-N9: 126.5
- C3-C2-N9: 112.3
- C2-C3-O4: 108.3
- C3-O4-C5: 116.1
- O4-C5-C6: 128.1
- C5-C6-C7: 118.1
- C6-C7-O8: 124.3
- C2-N9-C10: 127.1
- N9-C10-C11: 113.8
- N9-C10-O12: 123.3
- C11-C10-O12: 122.9